## Conformers, computed (isolated molecules, atoms numbered as in the SMILES, hydrogens last, machine-learned potential, ±0.4 kJ/mol)

### Clc1ccc2sccc2c1CCN[C@@H]1CC[C@H]2CCN[C@H]21

conformer,shape,energy above the lowest (kJ/mol)
1,C9-C10-C11-C12 73°; C10-C11-C12-N13 60°; C11-C12-N13-C14 -98°; C12-N13-C14-C15 -66°,0.0
2,C9-C10-C11-C12 -94°; C10-C11-C12-N13 63°; C11-C12-N13-C14 -175°; C12-N13-C14-C15 -74°,0.0
3,C9-C10-C11-C12 94°; C10-C11-C12-N13 -64°; C11-C12-N13-C14 180°; C12-N13-C14-C15 -171°,1.8
4,C9-C10-C11-C12 89°; C10-C11-C12-N13 -178°; C11-C12-N13-C14 -173°; C12-N13-C14-C15 -76°,2.3
5,C9-C10-C11-C12 89°; C10-C11-C12-N13 -179°; C11-C12-N13-C14 -175°; C12-N13-C14-C15 -61°,3.5

### C[C@@H](CBr)C(C)(C)C

conformer,shape,energy above the lowest (kJ/mol)
1,C1-C2-C3-Br4 -69°; C1-C2-C5-C6 51°,0.0
2,C1-C2-C3-Br4 54°; C1-C2-C5-C6 58°,7.0

### C[C@@](N)(O)c1ccc(F)cc1

conformer,shape,energy above the lowest (kJ/mol)
1,C1-C2-N3-H15 62°; C1-C2-O4-H17 177°; C1-C2-C5-C6 90°,0.0
2,C1-C2-N3-H15 56°; C1-C2-O4-H17 -53°; C1-C2-C5-C6 77°,2.9
3,C1-C2-N3-H15 -163°; C1-C2-O4-H17 -79°; C1-C2-C5-C6 68°,5.7
4,C1-C2-N3-H15 -70°; C1-C2-O4-H17 -174°; C1-C2-C5-C6 -17°,10.0
5,C1-C2-N3-H15 177°; C1-C2-O4-H17 71°; C1-C2-C5-C6 22°,20.6

### O=C(O)/C=C(\O)CCl

conformer,shape,energy above the lowest (kJ/mol)
1,O1-C2-O3-H9 0°; O1-C2-C4-C5 0°; C4-C5-O6-H11 0°; C4-C5-C7-Cl8 1°; hydrogen bond O6-H···O1 1.71 Å,0.0
2,O1-C2-O3-H9 1°; O1-C2-C4-C5 0°; C4-C5-O6-H11 -1°; C4-C5-C7-Cl8 110°; hydrogen bond O6-H···O1 1.74 Å,2.7
3,O1-C2-O3-H9 -180°; O1-C2-C4-C5 0°; C4-C5-O6-H11 0°; C4-C5-C7-Cl8 0°; hydrogen bond O6-H···O1 1.68 Å,17.3
4,O1-C2-O3-H9 0°; O1-C2-C4-C5 -180°; C4-C5-O6-H11 0°; C4-C5-C7-Cl8 0°,20.8
5,O1-C2-O3-H9 180°; O1-C2-C4-C5 0°; C4-C5-O6-H11 -1°; C4-C5-C7-Cl8 108°; hydrogen bond O6-H···O1 1.70 Å,22.3

13
O=C(O)/C=C(\O)CCl conformer 1, 0.0 kJ/mol
O 0.7149 -0.0351 -2.2016
C -0.3785 0.1282 -1.6722
O -1.4794 0.3393 -2.4052
C -0.6169 0.1155 -0.2461
C 0.4238 -0.0936 0.5895
O 1.6766 -0.2917 0.1858
C 0.3551 -0.1385 2.0840
Cl -1.2685 0.0958 2.7452
H -1.1976 0.3268 -3.3285
H -1.6104 0.2696 0.1341
H 1.6620 -0.2501 -0.7992
H 0.9985 0.6374 2.4905
H 0.7207 -1.1038 2.4239

13
O=C(O)/C=C(\O)CCl conformer 2, 2.7 kJ/mol
O -2.2170 -0.6472 0.0678
C -1.2046 -1.1881 -0.3569
O -1.2492 -2.3892 -0.9497
C 0.1247 -0.6226 -0.2778
C 0.3022 0.5871 0.3036
O -0.6744 1.3142 0.8294
C 1.6461 1.2195 0.4233
Cl 1.7709 2.6276 -0.6656
H -2.1765 -2.6580 -0.9523
H 0.9584 -1.1629 -0.6919
H -1.5084 0.8130 0.6882
H 2.4283 0.5217 0.1479
H 1.7994 1.5850 1.4342

13
O=C(O)/C=C(\O)CCl conformer 3, 17.3 kJ/mol
O 1.7848 1.6142 0.2796
C 1.0030 1.3722 -0.6241
O 1.0705 2.1084 -1.7460
C -0.0060 0.3277 -0.5626
C -0.1002 -0.4281 0.5546
O 0.6797 -0.2767 1.6178
C -1.0760 -1.5406 0.7814
Cl -2.1718 -1.8346 -0.5767
H 0.3994 1.8128 -2.3674
H -0.6757 0.1445 -1.3862
H 1.2967 0.4666 1.4011
H -1.6788 -1.3086 1.6553
H -0.5255 -2.4579 0.9732

13
O=C(O)/C=C(\O)CCl conformer 4, 20.8 kJ/mol
O -2.7257 0.7845 0.8577
C -1.8046 0.3914 0.1921
O -1.9995 -0.0054 -1.1080
C -0.4212 0.2814 0.6313
C 0.6070 -0.1513 -0.1222
O 0.5482 -0.5580 -1.3993
C 2.0295 -0.2575 0.3390
Cl 2.3066 0.2513 2.0089
H -2.9403 0.1108 -1.2874
H -0.2338 0.5800 1.6478
H -0.3708 -0.4926 -1.7003
H 2.6526 0.3567 -0.3059
H 2.3520 -1.2913 0.2462

### C=C/C=C(/C(N)=O)C(=O)S(C)(=O)=O

conformer,shape,energy above the lowest (kJ/mol)
1,C1-C2-C3-C4 -180°; C3-C4-C5-N6 169°; C4-C5-N6-H18 -11°; C3-C4-C8-O9 -152°; C4-C8-S10-C11 151°; hydrogen bond N6-H···O9 1.97 Å,0.0
2,C1-C2-C3-C4 179°; C3-C4-C5-N6 -171°; C4-C5-N6-H18 -16°; C3-C4-C8-O9 42°; C4-C8-S10-C11 158°; hydrogen bond N6-H···O12 1.95 Å,1.4
3,C1-C2-C3-C4 179°; C3-C4-C5-N6 -35°; C4-C5-N6-H18 -173°; C3-C4-C8-O9 -42°; C4-C8-S10-C11 111°,4.1

### C#CCCOC(=O)OCOC(C)=O

conformer,shape,energy above the lowest (kJ/mol)
1,C2-C3-C4-O5 -176°; C3-C4-O5-C6 -81°; C4-O5-C6-O7 0°; O5-C6-O8-C9 -177°; C6-O8-C9-O10 82°,0.0
2,C2-C3-C4-O5 -175°; C3-C4-O5-C6 -81°; C4-O5-C6-O7 -1°; O5-C6-O8-C9 -176°; C6-O8-C9-O10 82°,0.0
3,C2-C3-C4-O5 67°; C3-C4-O5-C6 -176°; C4-O5-C6-O7 0°; O5-C6-O8-C9 -176°; C6-O8-C9-O10 82°,3.5
4,C2-C3-C4-O5 -176°; C3-C4-O5-C6 -81°; C4-O5-C6-O7 0°; O5-C6-O8-C9 -178°; C6-O8-C9-O10 176°,4.1
5,C2-C3-C4-O5 180°; C3-C4-O5-C6 -176°; C4-O5-C6-O7 0°; O5-C6-O8-C9 178°; C6-O8-C9-O10 -81°,4.5